**Calculated isomers (gas phase, 298.15 K, ±0.011 eV)**

**C12H18BClN2O6S**

isomer	relative enthalpy (eV)
COC(=O)[C@H]1CS[C@@](CO)(Cc2coc(Cl)n2)[C@@H]1CNB(O)O	0.259
COC(=O)[C@H]1CS[C@@](CO)(Cc2coc(Cl)n2)[C@H]1CNB(O)O	0.245
COC(=O)[C@H]1CS[C@](CO)(Cc2coc(Cl)n2)[C@H]1CNB(O)O	0.183
COC(=O)[C@H]1CS[C@](CO)(Cc2coc(Cl)n2)[C@@H]1CNB(O)O	0.000

**C8H8N2O3**

isomer	relative enthalpy (eV)
O=[N+]([O-])Cc1ccccc1/C=N\O	0.137
O=[N+]([O-])Cc1ccccc1/C=N/O	0.000

**C11H17NO5**

isomer	relative enthalpy (eV)
C[C@H]1CN[C@]2(C(=O)OC(=O)O)CCOCC[C@@H]12	0.208
C[C@H]1CN[C@@]2(C(=O)OC(=O)O)CCOCC[C@@H]12	0.066
C[C@H]1CN[C@@]2(C(=O)OC(=O)O)CCOCC[C@H]12	0.009
C[C@H]1CN[C@]2(C(=O)OC(=O)O)CCOCC[C@H]12	0.000

**C8H10O3S**

isomer	relative enthalpy (eV)
C[S@](=O)[C@@H](C=O)Cc1ccco1	0.005
C[S@](=O)[C@H](C=O)Cc1ccco1	0.000